## Calculated heats of reaction (gas phase, 298.15 K, from a machine-learned potential, ±3 kJ/mol)

reaction: type | ΔH (kJ/mol) | Gibbs energy of reaction (kJ/mol) | log10 K
CN(C)COCS(C)(=O)=O + chlorine (ClCl) -> CN(C)C(Cl)OCS(C)(=O)=O + hydrogen chloride (Cl): chlorination of a saturated carbon | -147.4 | -144.4 | 25.3
CN(C)COCS(C)(=O)=O + chlorine (ClCl) -> CN(C)COCS(=O)(=O)CCl + hydrogen chloride (Cl): chlorination of a saturated carbon | -87.3 | -84.0 | 14.7